Tautomers, computed (gas phase, 298.15 K, from a machine-learned potential, ±0.7 kcal/mol)

| tautomer A | tautomer B | ΔH (A to B) (kcal/mol) | ΔG (A to B) (kcal/mol) | B at equilibrium (%) |
| --- | --- | --- | --- | --- |
| CC(O)=Nc1cccc(COC(F)(F)F)c1 | CC(=O)Nc1cccc(COC(F)(F)F)c1 | -9.6 | -10.2 | >99 |
| C=C(O)Nc1cccc(COC(F)(F)F)c1 | CC(=O)Nc1cccc(COC(F)(F)F)c1 | -24.0 | -24.6 | >99 |
| CC(O)=Nc1cccc(Cc2ccc(N)cc2)c1 | CC(=O)Nc1cccc(Cc2ccc(N)cc2)c1 | -9.7 | -10.4 | >99 |
| C=C(O)Nc1cccc(Cc2ccc(N)cc2)c1 | CC(=O)Nc1cccc(Cc2ccc(N)cc2)c1 | -24.4 | -25.1 | >99 |
| C=C(O)OCc1cccc(C(=O)OO)c1 | CC(=O)OCc1cccc(C(=O)OO)c1 | -26.6 | -27.2 | >99 |